Computed conformers (gas phase, atoms numbered as in the SMILES, hydrogens last, ±0.1 kcal/mol):

**CSCC[C@H](C)C#N**

| conformer | shape | energy above the lowest (kcal/mol) |
| --- | --- | --- |
| 1 | C1-S2-C3-C4 72°; S2-C3-C4-C5 64°; C3-C4-C5-C6 -175° | 0.00 |
| 2 | C1-S2-C3-C4 -173°; S2-C3-C4-C5 67°; C3-C4-C5-C6 -177° | 0.26 |
| 3 | C1-S2-C3-C4 74°; S2-C3-C4-C5 -180°; C3-C4-C5-C6 -177° | 0.54 |
| 4 | C1-S2-C3-C4 -131°; S2-C3-C4-C5 62°; C3-C4-C5-C6 177° | 0.78 |
| 5 | C1-S2-C3-C4 179°; S2-C3-C4-C5 177°; C3-C4-C5-C6 -178° | 0.85 |

**N#C[C@](N)(Cc1ccc(N)cc1)C(=O)O**

| conformer | shape | energy above the lowest (kcal/mol) |
| --- | --- | --- |
| 1 | C2-C3-N4-H16 36°; C2-C3-C5-C6 66°; C3-C5-C6-C7 -82°; C8-C9-N10-H22 157°; C2-C3-C13-O14 40°; hydrogen bond O15-H···N4 1.93 Å | 0.00 |
| 2 | C2-C3-N4-H16 -27°; C2-C3-C5-C6 173°; C3-C5-C6-C7 -96°; C8-C9-N10-H22 158°; C2-C3-C13-O14 74°; hydrogen bond O15-H···N4 1.88 Å | 0.54 |
| 3 | C2-C3-N4-H16 69°; C2-C3-C5-C6 69°; C3-C5-C6-C7 -86°; C8-C9-N10-H22 -155°; C2-C3-C13-O14 -108° | 0.88 |
| 4 | C2-C3-N4-H16 179°; C2-C3-C5-C6 -180°; C3-C5-C6-C7 -88°; C8-C9-N10-H22 -157°; C2-C3-C13-O14 -121° | 0.97 |
| 5 | C2-C3-N4-H16 -64°; C2-C3-C5-C6 66°; C3-C5-C6-C7 -86°; C8-C9-N10-H22 -156°; C2-C3-C13-O14 111° | 1.03 |

**CN(C)C[C@](O)(C#N)CCl**

| conformer | shape | energy above the lowest (kcal/mol) |
| --- | --- | --- |
| 1 | C1-N2-C4-C5 -148°; N2-C4-C5-O6 38°; C4-C5-O6-H19 -27°; C4-C5-C9-Cl10 59°; hydrogen bond O6-H···N2 1.97 Å | 0.00 |
| 2 | C1-N2-C4-C5 130°; N2-C4-C5-O6 -49°; C4-C5-O6-H19 39°; C4-C5-C9-Cl10 59°; hydrogen bond O6-H···N2 2.09 Å | 1.44 |
| 3 | C1-N2-C4-C5 -146°; N2-C4-C5-O6 41°; C4-C5-O6-H19 -31°; C4-C5-C9-Cl10 177°; hydrogen bond O6-H···N2 2.02 Å | 1.80 |
| 4 | C1-N2-C4-C5 -153°; N2-C4-C5-O6 -71°; C4-C5-O6-H19 173°; C4-C5-C9-Cl10 -178° | 2.09 |
| 5 | C1-N2-C4-C5 130°; N2-C4-C5-O6 180°; C4-C5-O6-H19 75°; C4-C5-C9-Cl10 -66° | 2.45 |